Bonds broken and formed (calculated, gas phase, 298.15 K, bond dissociation enthalpies in kcal/mol, from a machine-learned potential, ±0.6 kcal/mol):

Cc1ccc2c(C(C)(C)C)c[nH]c2c1 + ammonia, N → CC(C)(C)N + Cc1ccc2cc[nH]c2c1
Broken: C-C in Cc1ccc2c(C(C)(C)C)c[nH]c2c1 106.5, N-H in ammonia, N 107.2
Formed: C-N in CC(C)(C)N 85.8, C-H in Cc1ccc2cc[nH]c2c1 119.8
ΔH = 213.7 - 205.6 = 8.1 kcal/mol

CNC(=O)C(CC=O)OC + hydrogen bromide, Br → O=CCBr + CNC(=O)COC
Broken: C-C in CNC(=O)C(CC=O)OC 74.3, Br-H in hydrogen bromide, Br 87.2
Formed: C-Br in O=CCBr 61.3, C-H in CNC(=O)COC 89.6
ΔH = 161.5 - 150.9 = 10.6 kcal/mol